## Torsional profiles, calculated (isolated molecules, the rest relaxed at each angle, atoms numbered as in the SMILES, hydrogens last, machine-learned potential, ±0.1 kcal/mol)

### C#C[C@@H](F)CCF

| C3-C5-C6-F7 angle (degrees) | energy (kcal/mol) |
| --- | --- |
| -165 | 1.9 |
| -150 | 2.8 |
| -135 | 3.7 |
| -120 | 4.0 |
| -105 | 3.6 |
| -90 | 2.8 |
| -75 | 2.4 |
| -60 | 2.5 |
| -45 | 3.3 |
| -30 | 4.5 |
| -15 | 5.6 |
| 0 | 5.6 |
| 15 | 4.4 |
| 30 | 2.4 |
| 45 | 0.7 |
| 60 | 0.0 |
| 75 | 0.4 |
| 90 | 1.6 |
| 105 | 2.9 |
| 120 | 3.5 |
| 135 | 3.1 |
| 150 | 2.3 |
| 165 | 1.6 |
| 180 | 1.5 |

### N#C[C@H]1CC[C@@H](c2ccc(F)cc2)CC1

| C5-C6-C7-C8 angle (degrees) | energy (kcal/mol) |
| --- | --- |
| -165 | 0.4 |
| -150 | 0.1 |
| -135 | 0.1 |
| -120 | 0.1 |
| -105 | 0.0 |
| -90 | 0.1 |
| -75 | 0.6 |
| -60 | 0.8 |
| -45 | 1.2 |
| -30 | 1.9 |
| -15 | 1.8 |
| 0 | 1.1 |
| 15 | 0.4 |
| 30 | 0.2 |
| 45 | 0.1 |
| 60 | 0.1 |
| 75 | 0.0 |
| 90 | 0.2 |
| 105 | 0.6 |
| 120 | 0.8 |
| 135 | 1.1 |
| 150 | 1.8 |
| 165 | 1.8 |
| 180 | 1.1 |

### Cc1ccc([C@H]2CC[C@@H](S)CC2)cc1

| C4-C5-C6-C7 angle (degrees) | energy (kcal/mol) |
| --- | --- |
| -165 | 2.0 |
| -150 | 2.1 |
| -135 | 1.6 |
| -120 | 0.9 |
| -105 | 0.5 |
| -90 | 0.3 |
| -75 | 0.1 |
| -60 | 0.0 |
| -45 | 0.5 |
| -30 | 1.1 |
| -15 | 1.3 |
| 0 | 1.5 |
| 15 | 1.8 |
| 30 | 2.1 |
| 45 | 1.7 |
| 60 | 0.9 |
| 75 | 0.4 |
| 90 | 0.3 |
| 105 | 0.1 |
| 120 | 0.0 |
| 135 | 0.3 |
| 150 | 0.9 |
| 165 | 1.3 |
| 180 | 1.5 |

### Cc1ccc(C2=NOCC2)cc1

| C4-C5-C6-N7 angle (degrees) | energy (kcal/mol) |
| --- | --- |
| -165 | 0.1 |
| -150 | 0.7 |
| -135 | 1.8 |
| -120 | 3.2 |
| -105 | 4.3 |
| -90 | 4.7 |
| -75 | 4.2 |
| -60 | 3.1 |
| -45 | 1.8 |
| -30 | 0.7 |
| -15 | 0.1 |
| 0 | 0.0 |
| 15 | 0.1 |
| 30 | 0.7 |
| 45 | 1.8 |
| 60 | 3.1 |
| 75 | 4.2 |
| 90 | 4.7 |
| 105 | 4.3 |
| 120 | 3.2 |
| 135 | 1.8 |
| 150 | 0.7 |
| 165 | 0.1 |
| 180 | 0.0 |

### Fc1ccc(-c2ccon2)cc1

| C4-C5-C6-C7 angle (degrees) | energy (kcal/mol) |
| --- | --- |
| -165 | 0.0 |
| -150 | 0.2 |
| -135 | 0.8 |
| -120 | 1.8 |
| -105 | 2.8 |
| -90 | 3.2 |
| -75 | 2.8 |
| -60 | 1.8 |
| -45 | 0.8 |
| -30 | 0.2 |
| -15 | 0.0 |
| 0 | 0.0 |
| 15 | 0.0 |
| 30 | 0.2 |
| 45 | 0.8 |
| 60 | 1.8 |
| 75 | 2.8 |
| 90 | 3.2 |
| 105 | 2.8 |
| 120 | 1.8 |
| 135 | 0.8 |
| 150 | 0.2 |
| 165 | 0.0 |
| 180 | 0.0 |